Conformers (computed, gas phase, atoms numbered as in the SMILES, hydrogens last, from a machine-learned potential, ±0.4 kJ/mol):

FC(F)[C@@H]1N[C@H]1Oc1ccccc1

conformer	shape	relative energy (kJ/mol)
1	F1-C2-C4-N5 156°; N5-C6-O7-C8 -85°; C6-O7-C8-C9 -168°	0.00
2	F1-C2-C4-N5 153°; N5-C6-O7-C8 160°; C6-O7-C8-C9 169°	1.04
3	F1-C2-C4-N5 37°; N5-C6-O7-C8 -85°; C6-O7-C8-C9 -170°	1.86
4	F1-C2-C4-N5 38°; N5-C6-O7-C8 -84°; C6-O7-C8-C9 9°	3.98
5	F1-C2-C4-N5 -79°; N5-C6-O7-C8 153°; C6-O7-C8-C9 0°	5.59

F[C@@H]1N[C@@H]1Oc1ccccc1

conformer	shape	relative energy (kJ/mol)
1	N3-C4-O5-C6 83°; C4-O5-C6-C7 -7°	0.00
2	N3-C4-O5-C6 83°; C4-O5-C6-C7 169°	0.93
3	N3-C4-O5-C6 -158°; C4-O5-C6-C7 8°	3.68

F[C@@H]1N[C@H]1Oc1ccccc1

conformer	shape	relative energy (kJ/mol)
1	N3-C4-O5-C6 -83°; C4-O5-C6-C7 -170°	0.00
2	N3-C4-O5-C6 160°; C4-O5-C6-C7 173°	2.84
3	N3-C4-O5-C6 -83°; C4-O5-C6-C7 -174°	4.96
4	N3-C4-O5-C6 156°; C4-O5-C6-C7 -7°	7.11

F[C@@H]1N[C@H]1[SiH3]

conformer	shape	relative energy (kJ/mol)
1	differs in other angles	0.00
2	differs in other angles	2.89

F[C@@H]1N[C@@H]1c1ccc(Cl)cc1

conformer	shape	relative energy (kJ/mol)
1	N3-C4-C5-C6 168°	0.00
2	N3-C4-C5-C6 63°	12.74

F[C@@H]1N[C@@H]1c1ccccc1

conformer	shape	relative energy (kJ/mol)
1	N3-C4-C5-C6 -14°	0.00
2	N3-C4-C5-C6 -140°	11.14